A molecule relaxed and distorted: calculated positions (Å); atoms in the order of the SMILES, hydrogens last

# C=CCO/C=C\C#CC

3.69 eV higher:
atom x y z
C1 2.70 -0.34 -2.62
C2 2.25 0.43 -1.62
C3 0.92 0.83 -1.72
O4 0.03 0.55 -0.61
C5 -0.30 -0.74 -0.66
C6 -1.11 -1.44 0.39
C7 -1.45 -0.86 1.47
C8 -1.90 -0.14 2.41
C9 -2.37 0.55 3.56
H10 3.91 -0.75 -2.50
H11 2.22 -0.50 -3.42
H12 2.77 0.76 -0.73
H13 0.87 2.04 -1.61
H14 0.50 0.51 -2.68
H15 -0.09 -1.32 -1.55
H16 -1.29 -2.38 0.31
H17 -3.53 0.79 3.50
H18 -1.95 1.70 3.61
H19 -2.37 0.15 4.58

Relaxed:
atom x y z
C1 2.84 -0.30 -2.57
C2 2.24 0.40 -1.62
C3 0.84 0.92 -1.74
O4 0.02 0.51 -0.65
C5 -0.30 -0.80 -0.66
C6 -1.03 -1.36 0.32
C7 -1.51 -0.66 1.46
C8 -1.93 -0.08 2.43
C9 -2.43 0.64 3.60
H10 3.85 -0.65 -2.46
H11 2.33 -0.54 -3.50
H12 2.75 0.63 -0.69
H13 0.83 2.01 -1.70
H14 0.39 0.61 -2.69
H15 0.05 -1.38 -1.50
H16 -1.25 -2.42 0.23
H17 -3.50 0.82 3.51
H18 -1.93 1.60 3.70
H19 -2.25 0.07 4.51